Heats of reaction, calculated (gas phase, 298.15 K, ±0.04 eV)

reaction	type	heat of reaction (eV)	Gibbs energy of reaction (eV)
CC(=O)Oc1cccc(NCC#N)c1 + chlorine, ClCl -> CC(=O)Oc1cc(Cl)cc(NCC#N)c1 + hydrogen chloride, Cl	chlorination of the aromatic ring	-1.252	-1.224
CC(=O)Oc1cccc(NCC#N)c1 + water, O -> CC(=O)Oc1cccc(NCC(N)=O)c1	addition of water to the C≡N bond	-0.951	-0.450
CC(=O)Oc1cccc(NCC(=O)O)c1 -> CNc1cccc(OC(C)=O)c1 + carbon dioxide, O=C=O	loss of carbon dioxide	-0.253	-0.724
CC(=O)Oc1cccc(NCC(=O)O)c1 + methanol, CO -> COC(=O)CNc1cccc(OC(C)=O)c1 + water, O	esterification with methanol	-0.225	-0.167